## Computed isomers (isolated molecules, 298.15 K)

### C9H20NOP (±0.2 kcal/mol)

isomer: relative enthalpy (kcal/mol)
CO/C(CP(C)C)=N\CC(C)C: 4.0
CO/C(CP(C)C)=N/CC(C)C: 0.0

### C15H23N5O (±0.9 kcal/mol)

OCc1cnnn1/C=C/[C@@H]1CN[C@H]2CC[C@]23CCN[C@@H]3C1: 26.2
NC[C@@H]1CCCN[C@@H]2CNN(CC(=O)c3ccccn3)[C@@H]12: 0.0

### C17H27N3 (±0.3 kcal/mol)

CC(C)(C)[C@@]1(Cc2cnnnc2)CC[C@H]2CCCC[C@H]21: 7.1
CC(C)(C)[C@@]1(Cc2cnnnc2)CC[C@@H]2CCCC[C@@H]21: 3.4
CC(C)(C)[C@@]1(Cc2cnnnc2)CC[C@@H]2CCCC[C@H]21: 0.2
CC(C)(C)[C@@]1(Cc2cnnnc2)CC[C@H]2CCCC[C@@H]21: 0.0